Molecules heated until they break, 1.5 ps at each temperature, computed

| SMILES | first breaks at (K) | bonds broken | pieces |
| --- | --- | --- | --- |
| CC(F)(F)c1ccc2c(c1)C1(C(F)(F)F)c3ccccc3C2c2ccccc21 | 4000 | C~C, 2 C–C and 2 C–H | C15H9F3 and C8H6F2 |
| CONC(=O)c1cc(SC#CPN)c2cc([SiH3])c(C(=O)OC)cc2c1S | 3200 | C–H and N–O | C15H14N2O3PS2Si, CH2O and H |
| O=CS(=O)(=O)c1ccccc1 | 3200 | C–H and 2 C–S | C6H5, SO2, CO (carbon monoxide) and H |
| C=C[Si](N=NNNC#N)(N=[N+]=[N-])C(=O)OBN | 2500 | N–N and N–Si | C4H8BN7O2Si and N2 (nitrogen) |
| FC(F)(Br)c1cc2ccc3c(C(F)(F)Br)cc(C(F)(F)Br)c4ccc(c1C(F)(F)Br)c2c34 | 3200 | Br–C and C–C | C19H6Br4F6 and CF2 |
| BrCOc1ccsc1OCBr | none up to 4000 | none | C6H6Br2O2S |
| O=C(O)c1c(F)csc1[SiH3] | none up to 4000 | none | C5H5FO2SSi |
| OC(F)(F)[SiH2][SiH](C(O)(F)F)C(O)(F)F | 3200 | C–F and C–Si | C2H5F5O2Si2 and CHFO |

---

SMILES	first breaks at (K)	bonds broken	pieces
Cl/N=N/OO[SiH2][SiH](OO/N=N/Cl)OO/N=N/Cl	1000	Cl–N and N–O	Si2H3N4Cl2O6, N2 and Cl
O=[N+]([O-])C=C[SiH]1O[SiH](C=C[N+](=O)[O-])O[SiH](C=C[N+](=O)[O-])O1	3200	C–H, C–N and N–O	C6H8N2O7Si3, NO and HO
ONNOC12CC(C34CC(C(F)(F)OF)(C3)C4)(C1)C2	2500	2 C–C and 2 N–O	C11H12F3O2, H2N2 and HO
c1ccc(NNNC2COCCOC(NNNc3ccccc3)CO2)cc1	1800	N–N	C12H20N5O3 and C6H6N
FC(F)(F)O[SiH]1O[SiH2]O[Si](OC(F)(F)F)(OC(F)(F)F)O1	4000	C–F and O–Si	C2H3F7O5Si3 and CF2O
SBC(BS)(BS)BS	3200	B–C, B–H, B–S and S–H	CH6B4S3 and H2S
S[Si]1(S)O[SiH2]O[SiH2]O1	none up to 4000	none	Si3H6S2O3
CC12CC(C#CCC3COC(CC#CC45CC(C)(C4)C5)COC(CC#CC45CC(C)(C4)C5)CO3)(C1)C2	3200	9 C–C, 2 C–H and C–O	C20H23O3, C9H11, C4H7 and H

---

SMILES	first breaks at (K)	bonds broken	pieces
C(#CC12CC3CC(CC(C3)C1)C2)SC1CC12CC2SC#CC12CC3CC(CC(C3)C1)C2	3200	3 C–C	C15H18S and C14H18S
FC(F)(F)C12CC(SSC34CC(Cl)(C3)C4)(C1)C2	4000	4 C–C, C–Cl, 2 C–H and S–S	C6H6F3S and C5H6ClS
Cl[SiH2]c1ccc(N(c2ccc([SiH2]Cl)cc2)c2ccc([SiH2]Cl)cc2)cc1	none up to 4000	none	C18H18Cl3NSi3
CC12C3C4C1C1C4(N=N[SiH2]SSCl)C3C12C=O	3200	5 C–C, C–H, C–N, N–Si and S–S	C9H8, SiH2S2Cl, N2 (nitrogen), CO and H
CC(C)(/N=N/C(=O)O)c1ccc(C2COC(NNN)COCCO2)cc1	2500	2 C–N	C15H24N3O3, CHO2 and N2 (nitrogen)
CC(C)(Cl)C#CNNC12C3C4C1C1C2C3C41NNSSC#N	1800	3 C–C, C–Cl and 2 N–N	C8H8N2, C5H7ClN and CHN2S2
N#CC=CC(NNF)SNC(F)(F)F	2500	C–N, F–N and 2 N–H	C5H4F3N2S, N2, HF and H
FC(F)(/C=C/[SiH3])C1CCCC(C(F)(F)/C=C/[SiH3])C1	3200	C–H and 2 Si–H	C12H18F4Si2 and H2 (hydrogen)